Relaxed molecules, calculated positions (Å). Atoms in the order of the SMILES, hydrogens last

F[C@H](Br)CC(F)(F)F:

{"atoms": ["F", "C", "Br", "C", "C", "F", "F", "F", "H", "H", "H"],
 "positions": [[-0.812, 1.759, 0.542], [-0.232, 0.638, 1.042], [0.927, 1.144, 2.512], [0.582, -0.058, -0.022], [-0.27, -0.662, -1.113], [0.496, -1.34, -1.972], [-1.165, -1.521, -0.608], [-0.943, 0.25, -1.811], [-1.005, 0.009, 1.474], [1.148, -0.869, 0.429], [1.278, 0.649, -0.471]]}

CC(C)(C)[C@H]1C(=O)N[C@H]1CN:

{"atoms": ["C", "C", "C", "C", "C", "C", "O", "N", "C", "C", "N", "H", "H", "H", "H", "H", "H", "H", "H", "H", "H", "H", "H", "H", "H", "H", "H"],
 "positions": [[1.832, -0.283, -0.129], [0.914, 0.71, 0.584], [0.728, 0.293, 2.041], [1.573, 2.092, 0.539], [-0.454, 0.863, -0.085], [-0.521, 1.12, -1.605], [0.075, 1.813, -2.391], [-1.545, 0.227, -1.746], [-1.484, -0.281, -0.375], [-1.096, -1.742, -0.317], [-2.187, -2.514, -0.916], [1.875, -0.081, -1.2], [1.521, -1.314, 0.023], [2.844, -0.187, 0.267], [0.253, -0.685, 2.123], [1.695, 0.239, 2.544], [0.11, 1.017, 2.576], [2.55, 2.055, 1.024], [0.963, 2.829, 1.063], [1.703, 2.424, -0.49], [-0.98, 1.674, 0.424], [-1.958, -0.191, -2.564], [-2.427, -0.143, 0.161], [-0.208, -1.907, -0.923], [-0.866, -2.03, 0.714], [-2.993, -2.516, -0.303], [-1.914, -3.479, -1.038]]}